# Calculated electron affinities of radicals (isolated molecules, 298.15 K, ±0.5 kcal/mol)

radical,anion,electron affinity (kcal/mol)
CC(=O)CC[C](Br)C(C)=O,CC(=O)CC[C-](Br)C(C)=O,50.9
CC(=O)[CH]CC(S)Br,CC(=O)[CH-]CC(S)Br,51.8
[CH2]C(=O)CC(C)Br,[CH2-]C(=O)CC(C)Br,51.8
[CH2]C(=O)CC(Br)c1ccco1,[CH2-]C(=O)CC(Br)c1ccco1,52.0
[CH2]C(=O)CC(Br)Oc1ccccc1,[CH2-]C(=O)CC(Br)Oc1ccccc1,53.6
CC(=O)[CH]CC(Br)C(C)=O,CC(=O)[CH-]CC(Br)C(C)=O,54.0
[CH2]C(=O)C(Br)CCC(C)=O,[CH2-]C(=O)C(Br)CCC(C)=O,56.1
[CH2]C(=O)CCC(Br)C(C)=O,[CH2-]C(=O)CCC(Br)C(C)=O,56.3
[CH2]C(=O)CC(Br)Cc1ccc([N+](=O)[O-])cc1,[CH2-]C(=O)CC(Br)Cc1ccc([N+](=O)[O-])cc1,61.4
[CH2]S(=O)(=O)CC(Br)NC(C)=O,[CH2-]S(=O)(=O)CC(Br)NC(C)=O,63.2